Computed binding of pairs of molecules (isolated molecules, best geometry found, against the relaxed molecules far apart, ±0.1 kcal/mol)

pair: binding energy (kcal/mol); closest contact
C/N=C/C[SiH3] with c1ccsc1: 4.2; H···H 2.81 Å
NC1CCCC1 with CC: 1.3; H···H 2.41 Å
CN with O=CC=O: 6.5; H···O 2.59 Å
C=CC(O)C=C with CC: 2.1; H···H 2.52 Å